Bonds broken and formed (computed, isolated molecules, 298.15 K, bond dissociation enthalpies in kJ/mol, from a machine-learned potential, ±3 kJ/mol)

O=CC=CC=Cc1ccc(F)cc1 + BrBr -> O=CC=CBr + Fc1ccc(C=CBr)cc1; broken C-C in O=CC=CC=Cc1ccc(F)cc1 500, Br-Br in BrBr 192; formed C-Br in O=CC=CBr 335, C-Br in Fc1ccc(C=CBr)cc1 333; ΔH 692 - 668 = 24 kJ/mol

C=Cc1cc(-c2ccccc2)ccc1C(=O)O + CCl -> C=Cc1cc(-c2ccccc2)ccc1C(=O)OC + Cl; broken O-H in C=Cc1cc(-c2ccccc2)ccc1C(=O)O 452, C-Cl in CCl 350; formed O-C in C=Cc1cc(-c2ccccc2)ccc1C(=O)OC 360, H-Cl in Cl 431; ΔH 802 - 791 = 11 kJ/mol

COOCCCCl + N -> NCl + CCCOOC; broken Cl-C in COOCCCCl 357, N-H in N 449; formed Cl-N in NCl 256, C-H in CCCOOC 423; ΔH 806 - 679 = 127 kJ/mol